Geometry, computed (isolated molecules, Å, at the energy minimum)

CC[C@H]1CCC[C@@H](Cc2ccccc2)N1, C14H21N:

Rotational constants (GHz): 0.961, 0.338, 0.279

36
CC[C@H]1CCC[C@@H](Cc2ccccc2)N1 C14H21N
C -1.25 3.79 -0.93
C -0.28 2.62 -0.86
C -0.96 1.26 -0.80
C -1.75 0.94 -2.05
C -2.35 -0.47 -1.97
C -1.26 -1.49 -1.66
C -0.49 -1.10 -0.42
C 0.64 -2.08 -0.12
C 1.39 -1.73 1.13
C 0.84 -2.01 2.38
C 1.50 -1.64 3.55
C 2.72 -0.99 3.49
C 3.29 -0.70 2.25
C 2.62 -1.08 1.08
N 0.07 0.24 -0.62
H -1.95 3.77 -0.10
H -1.83 3.78 -1.85
H -0.72 4.74 -0.88
H 0.36 2.73 0.02
H 0.39 2.63 -1.73
H -1.66 1.27 0.06
H -1.08 1.00 -2.91
H -2.55 1.67 -2.19
H -3.10 -0.49 -1.18
H -2.86 -0.72 -2.90
H -0.56 -1.55 -2.50
H -1.70 -2.48 -1.52
H -1.18 -1.11 0.44
H 1.33 -2.08 -0.98
H 0.22 -3.08 -0.03
H -0.11 -2.52 2.44
H 1.06 -1.87 4.51
H 3.24 -0.70 4.39
H 4.24 -0.20 2.18
H 3.06 -0.85 0.11
H 0.65 0.48 0.18

ClC[C@H]1C=CCC[C@H]1c1ccccc1, C13H15Cl:

Rotational constants (GHz): 0.834, 0.436, 0.332

29
ClC[C@H]1C=CCC[C@H]1c1ccccc1 C13H15Cl
Cl -1.81 2.65 2.00
C -1.32 1.20 1.08
C 0.18 0.95 1.19
C 0.60 0.70 2.61
C 0.98 -0.49 3.06
C 1.03 -1.73 2.22
C 0.27 -1.55 0.91
C 0.63 -0.21 0.28
C 0.16 -0.03 -1.15
C -0.89 -0.77 -1.69
C -1.31 -0.54 -3.00
C -0.69 0.43 -3.78
C 0.36 1.17 -3.24
C 0.78 0.94 -1.94
H -1.90 0.37 1.48
H -1.62 1.39 0.05
H 0.67 1.86 0.84
H 0.57 1.55 3.28
H 1.29 -0.59 4.10
H 2.07 -1.99 2.01
H 0.62 -2.57 2.78
H 0.50 -2.37 0.22
H -0.81 -1.60 1.11
H 1.73 -0.16 0.26
H -1.38 -1.53 -1.10
H -2.13 -1.12 -3.41
H -1.02 0.61 -4.79
H 0.85 1.92 -3.84
H 1.60 1.51 -1.53

O[C@]1(CSc2ncns2)NCCS1, C6H9N3OS3:

Rotational constants (GHz): 1.570, 0.288, 0.262

22
O[C@]1(CSc2ncns2)NCCS1 C6H9N3OS3
O -0.77 0.03 1.07
C -0.61 0.11 -0.30
C 0.82 -0.18 -0.75
S 2.08 0.84 0.06
C 2.43 -0.14 1.45
N 1.66 -1.09 1.93
C 2.27 -1.62 3.04
N 3.42 -1.15 3.44
S 3.86 0.04 2.38
N -1.05 1.42 -0.71
C -1.78 1.37 -1.96
C -2.70 0.15 -1.94
S -1.68 -1.15 -1.22
H -0.10 -0.57 1.45
H 0.91 0.06 -1.81
H 1.08 -1.22 -0.60
H 1.78 -2.42 3.58
H -1.64 1.77 0.04
H -1.07 1.26 -2.79
H -2.32 2.30 -2.10
H -3.58 0.33 -1.32
H -3.02 -0.15 -2.94

O=C(Cc1ccc(F)cc1)[C@H](O)C1CC1, C12H13FO2:

Rotational constants (GHz): 1.149, 0.312, 0.285

28
O=C(Cc1ccc(F)cc1)[C@H](O)C1CC1 C12H13FO2
O 2.20 -1.19 1.27
C 1.37 -0.54 0.68
C 0.77 0.72 1.26
C -0.73 0.60 1.39
C -1.59 1.41 0.65
C -2.97 1.27 0.76
C -3.47 0.31 1.61
F -4.80 0.16 1.72
C -2.65 -0.51 2.36
C -1.28 -0.36 2.25
C 0.90 -1.00 -0.70
O 1.54 -2.21 -1.02
C 1.20 0.07 -1.73
C 2.61 0.25 -2.21
C 1.56 -0.33 -3.12
H 1.02 1.56 0.61
H 1.24 0.88 2.23
H -1.19 2.16 -0.01
H -3.65 1.89 0.19
H -3.09 -1.25 3.02
H -0.62 -0.99 2.82
H -0.18 -1.16 -0.65
H 2.12 -2.40 -0.27
H 0.59 0.96 -1.63
H 3.35 -0.43 -1.83
H 2.95 1.25 -2.41
H 1.63 -1.39 -3.32
H 1.19 0.28 -3.93

CSC(F)(F)Cc1cccc(C(=O)Nc2cccc3c2CC3)c1, C18H17F2NOS:

Rotational constants (GHz): 0.364, 0.128, 0.101

40
CSC(F)(F)Cc1cccc(C(=O)Nc2cccc3c2CC3)c1 C18H17F2NOS
C 3.30 2.46 3.25
S 2.48 3.14 1.80
C 0.78 2.93 2.34
F 0.61 3.46 3.58
F 0.49 1.60 2.49
C -0.21 3.57 1.39
C -0.06 3.12 -0.03
C 0.51 3.96 -0.99
C 0.66 3.53 -2.31
C 0.26 2.25 -2.67
C -0.29 1.39 -1.72
C -0.69 0.02 -2.17
O -0.98 -0.21 -3.33
N -0.67 -0.93 -1.19
C -0.98 -2.29 -1.29
C -1.47 -2.92 -2.44
C -1.77 -4.29 -2.43
C -1.59 -5.10 -1.30
C -1.11 -4.45 -0.18
C -0.81 -3.10 -0.17
C -0.36 -3.10 1.28
C -0.70 -4.64 1.27
C -0.46 1.83 -0.41
H 3.09 3.07 4.13
H 4.37 2.49 3.03
H 3.00 1.43 3.42
H -0.07 4.65 1.47
H -1.20 3.33 1.78
H 0.82 4.95 -0.71
H 1.09 4.19 -3.04
H 0.35 1.90 -3.69
H -0.30 -0.64 -0.30
H -1.62 -2.35 -3.33
H -2.14 -4.73 -3.34
H -1.82 -6.15 -1.33
H -0.97 -2.51 1.96
H 0.69 -2.87 1.44
H 0.16 -5.28 1.43
H -1.50 -4.92 1.95
H -0.92 1.20 0.34

C#CCOCC=O, C5H6O2:

Rotational constants (GHz): 5.390, 1.559, 1.541

13
C#CCOCC=O C5H6O2
C -1.96 -1.88 0.05
C -1.60 -0.73 -0.01
C -1.13 0.66 -0.08
O -0.03 0.82 -0.96
C 1.11 0.12 -0.57
C 1.82 0.66 0.64
O 1.43 1.59 1.31
H -2.29 -2.89 0.10
H -1.92 1.29 -0.48
H -0.88 1.01 0.92
H 0.90 -0.94 -0.39
H 1.81 0.16 -1.41
H 2.75 0.12 0.90